Computed geometry (isolated molecules, Å, at the energy minimum)

**O[C@H](c1ccc2ccncc2c1)[C@H]1CC[C@@H]2CCC[C@H]2CS1, C19H23NOS**

45
C19H23NOS
C -2.872 -2.661 -1.930
H -0.847 1.094 -2.156
C 0.851 3.342 5.215
C -1.763 -0.532 -1.074
N 1.527 2.160 5.260
O 3.048 0.780 -0.745
H -0.145 4.829 1.526
H 3.168 0.158 -1.474
C -0.430 -2.637 -1.658
H 1.670 -2.942 -2.037
C 0.745 3.339 2.815
C 0.383 3.885 1.561
H 0.887 -0.603 -0.310
H 2.349 0.649 4.155
H -1.516 -1.363 -3.036
H -1.762 -0.906 -0.044
C 0.742 0.117 -1.119
C -1.634 -1.731 -2.014
C -0.714 0.572 -1.206
C 1.727 1.272 -0.855
C 1.448 2.114 2.845
H -3.690 -2.197 -1.381
H -0.903 1.297 -0.411
H -2.741 -0.071 -1.230
H -2.373 -3.850 -0.188
H -3.240 -2.879 -2.933
C 0.709 3.224 0.404
H -0.082 4.892 4.086
C 0.452 3.951 4.056
H -3.001 -4.816 -1.520
H -0.344 -4.793 -1.243
H -0.195 -2.476 -0.601
H 0.437 3.651 -0.553
H 1.652 1.988 -1.684
H -0.960 -4.364 -2.841
C 1.807 1.588 4.114
H 0.689 -2.761 -3.490
C -2.382 -3.955 -1.275
S 1.282 -0.654 -2.684
H 0.637 3.789 6.176
H 2.331 0.527 1.671
C 0.831 -2.399 -2.471
C 1.404 1.991 0.430
C -0.952 -4.071 -1.788
C 1.771 1.452 1.639

Rotational constants (GHz): 0.488, 0.128, 0.118

**O[C@H](c1ccc2ccncc2c1)[C@H]1CC[C@@H]2CCC[C@@H]2CS1, C19H23NOS**

45
C19H23NOS
H -1.861 0.887 4.111
C -2.488 -0.391 -5.978
C -0.057 1.633 -4.011
C -0.271 0.049 5.339
H 1.913 -0.093 5.121
H 3.466 0.598 -0.548
H 0.998 1.798 -0.091
H -0.094 2.594 -4.508
C -1.611 -1.728 -4.351
H 0.760 -1.824 3.831
C -1.369 -0.074 4.265
H -1.907 0.752 1.785
N -2.429 -1.608 -5.371
C 0.770 1.438 -2.936
H -1.567 -2.701 -3.873
H 1.792 -1.040 -0.829
H -0.974 0.500 -0.285
C -0.798 -0.681 -3.849
C 0.066 -0.858 -2.742
H -2.144 -0.779 4.563
H 1.656 -1.595 1.555
S 2.255 0.726 1.547
H -1.126 -1.425 2.561
C -0.835 0.563 1.873
C -1.751 0.695 -5.588
C 0.833 0.181 -2.281
O 2.974 0.568 -1.379
C -0.668 -0.513 2.951
H -0.256 -0.920 0.419
H -0.434 0.893 6.007
H -3.171 -0.323 -6.813
H 1.154 1.165 4.144
C 1.874 -0.861 2.332
H 1.404 2.239 -2.581
C -0.868 0.575 -4.490
H -1.840 1.636 -6.113
H -0.243 -0.852 5.953
H 0.113 -1.828 -2.262
H -0.384 1.501 2.205
H 2.809 -1.169 2.801
C 1.707 0.029 -1.066
C 0.779 -0.819 3.392
C 1.087 0.735 0.152
C -0.289 0.171 0.498
C 1.025 0.155 4.540

Rotational constants (GHz): 0.580, 0.121, 0.109

**O[C@H](c1ccc2cn[nH]c2c1)[C@]1(OC2CCCCC2)COSC1, C17H22N2O3S**

45
C17H22N2O3S
N 4.017 3.929 1.492
H -4.811 -1.641 -2.450
O -1.360 0.504 1.797
C 1.303 0.440 -0.851
H 0.942 1.257 -1.487
C 0.410 -1.149 0.971
H 0.088 -2.100 0.554
H 1.814 2.983 -0.090
C -0.490 1.122 0.854
H -4.540 -1.193 0.555
H -3.089 0.711 -0.053
C 3.497 0.040 0.350
H -3.235 0.308 -1.767
C -3.224 -0.109 -0.756
H -3.665 -3.797 -2.035
H -1.084 1.815 0.262
H -1.984 -1.442 0.371
H 3.544 4.805 1.381
O -0.827 -0.415 -1.021
N 5.173 3.894 2.194
H 0.910 -1.002 -2.036
C 2.565 2.284 0.255
C -2.230 -2.246 -1.602
H 3.426 -0.989 0.032
H 1.472 -1.188 1.190
C -3.546 -2.971 -1.333
C 4.657 1.816 1.455
C 3.657 2.704 1.023
S -0.480 -0.737 2.501
C 0.084 -0.001 -0.008
C 4.574 0.461 1.101
C -2.051 -1.071 -0.656
C 5.568 2.637 2.179
H -2.217 -1.863 -2.627
H -3.517 -3.409 -0.331
H -5.658 -2.537 -1.199
O 1.719 -0.647 -1.651
H 0.310 1.645 1.381
H -1.383 -2.927 -1.498
H 6.479 2.358 2.680
C 2.484 0.940 -0.060
H -5.371 -0.133 -0.567
C -4.540 -0.833 -0.478
H 5.341 -0.239 1.401
C -4.728 -2.013 -1.424

Rotational constants (GHz): 0.639, 0.115, 0.111

**O[C@H](c1ccc2cn[nH]c2c1)[C@@]1(OC2CCCCC2)COSC1, C17H22N2O3S**

45
C17H22N2O3S
H 1.632 -1.558 2.450
H -0.500 3.582 -5.126
H -1.882 -1.869 3.700
H 1.922 3.627 -3.168
C 2.321 -1.192 1.688
H 0.197 -0.966 -2.180
H -0.250 -0.394 2.343
C 1.563 1.126 1.282
H 2.334 -1.349 -1.008
C -2.268 -2.244 2.748
C 1.663 0.536 -1.730
H -2.600 -3.267 2.924
H -4.215 -1.362 3.066
H 2.005 1.838 0.590
S 2.545 1.011 2.798
H -1.496 1.070 0.779
C -1.845 0.055 0.976
H 3.037 2.174 -1.511
N -1.138 0.656 -4.140
H -0.302 -2.837 2.045
C 1.571 -0.302 0.677
C -2.968 0.051 2.009
C -0.683 -0.814 1.428
H -3.799 0.663 1.656
C -0.056 0.854 -3.338
H -1.502 -2.665 0.772
C -3.436 -1.370 2.303
H -1.718 -0.157 -4.216
C -1.147 -2.233 1.712
C -0.492 2.630 -4.624
H -3.880 -1.796 1.399
H 3.962 -0.081 0.396
C 2.334 -0.306 -0.669
C 0.564 0.027 -2.396
O 0.303 -0.844 0.391
C 0.404 2.151 -3.626
H 0.556 1.445 1.535
C 2.148 1.834 -2.021
C 1.534 2.642 -2.954
H -2.610 0.510 2.936
O 3.657 0.154 -0.488
H 2.820 -2.030 1.202
N -1.407 1.728 -4.922
H -2.209 -0.342 0.024
O 3.330 -0.386 2.291

Rotational constants (GHz): 0.297, 0.185, 0.130